Computed positions (bohr), a relaxed molecule. Atoms in the order of the SMILES, hydrogens last

# C#CC[C@@H]1CC[C@H]1CCO

Bonds of each atom but hydrogen, with their lengths:
C1: C2 2.280, H11 2.007
C2: C1 2.280, C3 2.763
C3: C2 2.763, C4 2.881, H12 2.064, H13 2.058
C4: C3 2.881, C5 2.916, C7 2.927, H14 2.064
C5: C4 2.916, C6 2.917, H15 2.059, H16 2.055
C6: C5 2.917, C7 2.921, H17 2.055, H18 2.061
C7: C4 2.927, C6 2.921, C8 2.862, H19 2.066
C8: C7 2.862, C9 2.858, H20 2.066, H21 2.069
C9: C8 2.858, O10 2.693, H22 2.067, H23 2.068
O10: C9 2.693, H24 1.811

Triple bond: C1#C2

atom  x (bohr)  y (bohr)  z (bohr)
C1    2.725     5.409     -1.907
C2    3.091     3.351     -0.997
C3    3.473     0.839     0.088
C4    1.509     -1.079    -0.785
C5    1.162     -1.539    -3.643
C6    -1.696    -1.854    -3.154
C7    -1.342    -0.435    -0.625
C8    -2.913    -1.297    1.606
C9    -2.428    0.124     4.038
O10   0.036     -0.510    4.920
H11   2.432     7.228     -2.704
H12   5.356     0.172     -0.433
H13   3.409     0.973     2.141
H14   1.859     -2.862    0.193
H15   1.550     0.181     -4.707
H16   2.180     -3.110    -4.491
H17   -3.005    -1.059    -4.524
H18   -2.187    -3.827    -2.815
H19   -1.589    1.593     -0.932
H20   -2.599    -3.311    1.944
H21   -4.914    -1.074    1.131
H22   -3.843    -0.402    5.450
H23   -2.571    2.160     3.707
H24   0.305     0.329     6.502